Conformers (calculated, gas phase, atoms numbered as in the SMILES, hydrogens last, ±0.4 kJ/mol)

COC(=O)[C@@H](C)O[C@@]1(Oc2cc[nH]c2)CNC[C@H]2NCN[C@@H]2SC1

{"conformer": "1", "shape": "C1-O2-C3-O4 -7°; O2-C3-C5-C6 131°; C3-C5-O7-C8 66°; C5-O7-C8-O9 -69°; O7-C8-O9-C10 -78°", "energy_above_the_lowest_kj_per_mol": 0.00}
{"conformer": "2", "shape": "C1-O2-C3-O4 1°; O2-C3-C5-C6 66°; C3-C5-O7-C8 -95°; C5-O7-C8-O9 -59°; O7-C8-O9-C10 -69°; hydrogen bond N16-H···O4 2.10 Å", "energy_above_the_lowest_kj_per_mol": 5.13}
{"conformer": "3", "shape": "C1-O2-C3-O4 2°; O2-C3-C5-C6 87°; C3-C5-O7-C8 -178°; C5-O7-C8-O9 73°; O7-C8-O9-C10 63°", "energy_above_the_lowest_kj_per_mol": 8.26}
{"conformer": "4", "shape": "C1-O2-C3-O4 -3°; O2-C3-C5-C6 122°; C3-C5-O7-C8 102°; C5-O7-C8-O9 59°; O7-C8-O9-C10 62°", "energy_above_the_lowest_kj_per_mol": 8.59}
{"conformer": "5", "shape": "C1-O2-C3-O4 1°; O2-C3-C5-C6 -82°; C3-C5-O7-C8 90°; C5-O7-C8-O9 63°; O7-C8-O9-C10 -170°", "energy_above_the_lowest_kj_per_mol": 11.41}

COC(=O)[C@@H](C)O[C@@]1(Oc2cc[nH]c2)CNC[C@H]2NCN[C@H]2SC1

{"conformer": "1", "shape": "C1-O2-C3-O4 2°; O2-C3-C5-C6 80°; C3-C5-O7-C8 89°; C5-O7-C8-O9 62°; O7-C8-O9-C10 73°", "energy_above_the_lowest_kj_per_mol": 0.00}
{"conformer": "2", "shape": "C1-O2-C3-O4 0°; O2-C3-C5-C6 -89°; C3-C5-O7-C8 88°; C5-O7-C8-O9 64°; O7-C8-O9-C10 65°", "energy_above_the_lowest_kj_per_mol": 2.69}
{"conformer": "3", "shape": "C1-O2-C3-O4 1°; O2-C3-C5-C6 69°; C3-C5-O7-C8 95°; C5-O7-C8-O9 66°; O7-C8-O9-C10 -166°", "energy_above_the_lowest_kj_per_mol": 8.81}
{"conformer": "4", "shape": "C1-O2-C3-O4 1°; O2-C3-C5-C6 -94°; C3-C5-O7-C8 89°; C5-O7-C8-O9 59°; O7-C8-O9-C10 54°", "energy_above_the_lowest_kj_per_mol": 22.07}
{"conformer": "5", "shape": "C1-O2-C3-O4 1°; O2-C3-C5-C6 80°; C3-C5-O7-C8 90°; C5-O7-C8-O9 62°; O7-C8-O9-C10 70°", "energy_above_the_lowest_kj_per_mol": 25.38}

COC(=O)[C@@H](C)O[C@@H]1C[C@@H](CCO)S[C@@H](Sc2ccns2)C1

{"conformer": "1", "shape": "C1-O2-C3-O4 2°; O2-C3-C5-C6 96°; C3-C5-O7-C8 88°; C5-O7-C8-C9 -75°; C9-C10-C11-C12 -68°; O7 on C8 axial; C11 on C10 equatorial; S16 on C15 equatorial; hydrogen bond O13-H···O4 1.93 Å", "energy_above_the_lowest_kj_per_mol": 0.00}
{"conformer": "2", "shape": "C1-O2-C3-O4 1°; O2-C3-C5-C6 72°; C3-C5-O7-C8 72°; C5-O7-C8-C9 -147°; C9-C10-C11-C12 -169°; O7 on C8 axial; C11 on C10 equatorial; S16 on C15 equatorial", "energy_above_the_lowest_kj_per_mol": 14.29}
{"conformer": "3", "shape": "C1-O2-C3-O4 1°; O2-C3-C5-C6 90°; C3-C5-O7-C8 90°; C5-O7-C8-C9 -74°; C9-C10-C11-C12 -72°; O7 on C8 axial; C11 on C10 equatorial; S16 on C15 equatorial", "energy_above_the_lowest_kj_per_mol": 16.17}
{"conformer": "4", "shape": "C1-O2-C3-O4 1°; O2-C3-C5-C6 69°; C3-C5-O7-C8 73°; C5-O7-C8-C9 -146°; C9-C10-C11-C12 -67°; O7 on C8 axial; C11 on C10 equatorial; S16 on C15 equatorial", "energy_above_the_lowest_kj_per_mol": 19.65}
{"conformer": "5", "shape": "C1-O2-C3-O4 0°; O2-C3-C5-C6 -78°; C3-C5-O7-C8 81°; C5-O7-C8-C9 -82°; C9-C10-C11-C12 59°; O7 on C8 axial; C11 on C10 equatorial; S16 on C15 equatorial", "energy_above_the_lowest_kj_per_mol": 26.12}

COC(=O)[C@@H](C)O[C@@H]1C[C@H](CCO)S[C@@H](Sc2ccns2)C1

{"conformer": "1", "shape": "C1-O2-C3-O4 1°; O2-C3-C5-C6 68°; C3-C5-O7-C8 71°; C5-O7-C8-C9 -145°; C9-C10-C11-C12 174°; O7 on C8 equatorial; C11 on C10 equatorial; S16 on C15 axial", "energy_above_the_lowest_kj_per_mol": 0.00}
{"conformer": "2", "shape": "C1-O2-C3-O4 -1°; O2-C3-C5-C6 70°; C3-C5-O7-C8 69°; C5-O7-C8-C9 -152°; C9-C10-C11-C12 169°; O7 on C8 equatorial; C11 on C10 equatorial; S16 on C15 axial", "energy_above_the_lowest_kj_per_mol": 1.25}
{"conformer": "3", "shape": "C1-O2-C3-O4 2°; O2-C3-C5-C6 85°; C3-C5-O7-C8 89°; C5-O7-C8-C9 -65°; C9-C10-C11-C12 -174°; O7 on C8 equatorial; C11 on C10 equatorial; S16 on C15 axial", "energy_above_the_lowest_kj_per_mol": 4.28}
{"conformer": "4", "shape": "C1-O2-C3-O4 2°; O2-C3-C5-C6 83°; C3-C5-O7-C8 90°; C5-O7-C8-C9 -67°; C9-C10-C11-C12 -177°; O7 on C8 equatorial; C11 on C10 equatorial; S16 on C15 axial", "energy_above_the_lowest_kj_per_mol": 7.68}
{"conformer": "5", "shape": "C1-O2-C3-O4 1°; O2-C3-C5-C6 69°; C3-C5-O7-C8 71°; C5-O7-C8-C9 -141°; C9-C10-C11-C12 68°; O7 on C8 equatorial; C11 on C10 equatorial; S16 on C15 axial", "energy_above_the_lowest_kj_per_mol": 11.89}

COC(=O)[C@@H](C)O[C@@H]1C[C@H](CCO)S[C@H](Sc2ccns2)C1

{"conformer": "1", "shape": "C1-O2-C3-O4 1°; O2-C3-C5-C6 68°; C3-C5-O7-C8 71°; C5-O7-C8-C9 -148°; C9-C10-C11-C12 175°; O7 on C8 equatorial; C11 on C10 equatorial; S16 on C15 equatorial", "energy_above_the_lowest_kj_per_mol": 0.00}
{"conformer": "2", "shape": "C1-O2-C3-O4 1°; O2-C3-C5-C6 68°; C3-C5-O7-C8 70°; C5-O7-C8-C9 -144°; C9-C10-C11-C12 -61°; O7 on C8 equatorial; C11 on C10 equatorial; S16 on C15 equatorial", "energy_above_the_lowest_kj_per_mol": 4.75}
{"conformer": "3", "shape": "C1-O2-C3-O4 -1°; O2-C3-C5-C6 -102°; C3-C5-O7-C8 71°; C5-O7-C8-C9 -150°; C9-C10-C11-C12 175°; O7 on C8 equatorial; C11 on C10 equatorial; S16 on C15 equatorial", "energy_above_the_lowest_kj_per_mol": 5.37}
{"conformer": "4", "shape": "C1-O2-C3-O4 1°; O2-C3-C5-C6 65°; C3-C5-O7-C8 72°; C5-O7-C8-C9 -146°; C9-C10-C11-C12 68°; O7 on C8 equatorial; C11 on C10 equatorial; S16 on C15 equatorial", "energy_above_the_lowest_kj_per_mol": 7.70}
{"conformer": "5", "shape": "C1-O2-C3-O4 1°; O2-C3-C5-C6 -84°; C3-C5-O7-C8 85°; C5-O7-C8-C9 -65°; C9-C10-C11-C12 -58°; O7 on C8 equatorial; C11 on C10 equatorial; S16 on C15 equatorial", "energy_above_the_lowest_kj_per_mol": 10.40}

COC(=O)[C@@H](C)O[C@@H]1C[C@@]2(C)NCO[C@H]3CC[C@H](Cl)S[C@]312

{"conformer": "1", "shape": "C1-O2-C3-O4 0°; O2-C3-C5-C6 -161°; C3-C5-O7-C8 -67°; C5-O7-C8-C9 -93°", "energy_above_the_lowest_kj_per_mol": 0.00}
{"conformer": "2", "shape": "C1-O2-C3-O4 1°; O2-C3-C5-C6 68°; C3-C5-O7-C8 65°; C5-O7-C8-C9 -120°", "energy_above_the_lowest_kj_per_mol": 0.28}
{"conformer": "3", "shape": "C1-O2-C3-O4 2°; O2-C3-C5-C6 -62°; C3-C5-O7-C8 70°; C5-O7-C8-C9 -86°", "energy_above_the_lowest_kj_per_mol": 1.04}
{"conformer": "4", "shape": "C1-O2-C3-O4 2°; O2-C3-C5-C6 87°; C3-C5-O7-C8 81°; C5-O7-C8-C9 -86°", "energy_above_the_lowest_kj_per_mol": 1.19}
{"conformer": "5", "shape": "C1-O2-C3-O4 -2°; O2-C3-C5-C6 143°; C3-C5-O7-C8 156°; C5-O7-C8-C9 -74°; C9 on C10 axial; C11 on C10 axial; C16 on C15 equatorial; S20 on C21 equatorial; C8 on C21 axial; O14 on C15 equatorial; Cl19 on C18 equatorial; C8 on C21 axial; C10 on C21 equatorial", "energy_above_the_lowest_kj_per_mol": 4.31}